Acidities of C#CC(=O)C=CC(O)c1ccc([N+](=O)[O-])cc1 (computed, isolated molecules, 298.15 K, ±3 kJ/mol)

ion formed,atom,deprotonation enthalpy (kJ/mol)
C#CC(=O)C=CC([O-])c1ccc([N+](=O)[O-])cc1,O,1439
[C-]#CC(=O)C=CC(O)c1ccc([N+](=O)[O-])cc1,C,1453